Tautomers (computed, isolated molecules, 298.15 K, ±0.02 eV):

tautomer A: tautomer B; ΔH (A to B) (eV); ΔG (A to B) (eV)
NNCSC1=NC(=NC=C2C=CON2)N=C1: NNCSc1c[nH]c(N=Cc2ccon2)n1; -1.396; -1.402
NNCSc1cnc(N=Cc2ccon2)[nH]1: NNCSc1c[nH]c(N=Cc2ccon2)n1; 0.010; -0.012
O=C(OCO)C(=O)C(O)O: O=C(O)C(O)C(=O)OCO; -0.826; -0.786
O=C(OCO)C(O)=C(O)O: O=C(O)C(O)C(=O)OCO; -0.519; -0.521
O=C(O)C(=O)C(O)OCO: O=C(O)C(O)C(=O)OCO; -0.739; -0.718
O=C(O)C(O)=C(O)OCO: O=C(O)C(O)C(=O)OCO; -0.637; -0.621
OC(=Nc1ccc(F)cc1)NCc1ccccc1: O=C(NCc1ccccc1)Nc1ccc(F)cc1; -0.541; -0.542
OC(=NCc1ccccc1)Nc1ccc(F)cc1: O=C(NCc1ccccc1)Nc1ccc(F)cc1; -0.680; -0.689